## Vibrations (calculated, isolated molecules, harmonic)

### CC#C[C@@H]1C[C@@H]1[N+](=O)[O-], C6H7NO2

Harmonic vibrations (cm^-1): 16, 51, 78, 120, 202, 266, 324, 332, 466, 482, 531, 659, 686, 784, 829, 862, 938, 953, 1056, 1057, 1076, 1086, 1126, 1129, 1180, 1237, 1352, 1406, 1413, 1422, 1478, 1491, 1492, 1610, 2326, 3052, 3127, 3128, 3162, 3175, 3245, 3267
Zero-point energy: 76.7 kcal/mol
Entropy at 298.15 K (vibrations below 60 cm^-1 counted as 60): 401.4 J/(mol K)
Rotational constants (GHz): 2.561, 1.137, 0.915

### CC#C[C@@H]1C[C@@H]1c1ccccc1, C12H12

Harmonic vibrations (cm^-1): 19, 27, 44, 113, 131, 183, 242, 293, 329, 410, 412, 468, 495, 530, 618, 629, 702, 709, 738, 783, 842, 858, 916, 923, 935, 987, 1004, 1019, 1040, 1050, 1056, 1060, 1071, 1084, 1103, 1127, 1172, 1180, 1197, 1211, 1253, 1318, 1352, 1393, 1411, 1421, 1480, 1492, 1493, 1494, 1537, 1629, 1655, 2318, 3046, 3119, 3120, 3148, 3150, 3173, 3174, 3178, 3187, 3195, 3206, 3243
Zero-point energy: 125.6 kcal/mol
Entropy at 298.15 K (vibrations below 60 cm^-1 counted as 60): 443.2 J/(mol K)
Rotational constants (GHz): 1.228, 0.747, 0.556

### CC(=O)[C@@H]1C[C@H]1C(F)(F)F, C6H7F3O

Harmonic vibrations (cm^-1): 40, 69, 108, 140, 165, 234, 278, 336, 403, 438, 534, 582, 598, 602, 659, 794, 809, 907, 934, 961, 996, 1035, 1057, 1090, 1125, 1138, 1191, 1202, 1206, 1234, 1293, 1368, 1402, 1458, 1473, 1484, 1516, 1768, 3043, 3112, 3162, 3168, 3199, 3203, 3264
Zero-point energy: 78.3 kcal/mol
Entropy at 298.15 K (vibrations below 60 cm^-1 counted as 60): 411.2 J/(mol K)
Rotational constants (GHz): 2.657, 0.741, 0.711